Calculated positions (Å) and forces (eV/Å, ±0.009), one bond to hydrogen stretched or pressed. Atoms in the order of the SMILES, hydrogens last

molecule	bond	relaxed length (Å)	length (Å)	force on H, away from its neighbour (eV/Å)	energy above the relaxed shape (eV)
CO[C@H]1N[C@H]1C(C)(C)C	N4–H14	1.017	0.894	7.841	0.420
C=CC(C=C)OC/C=C\F	C4–H15	1.084	1.193	-2.732	0.163
COc1ccc(CC(=O)CCO)cc1	O12–H26	0.962	0.886	5.072	0.177
CC(=O)NC/C=C\CN[N+](=O)[O-]	C6–H19	1.085	1.302	-4.061	0.539

**CO[C@H]1N[C@H]1C(C)(C)C**

atom x y z Fx Fy Fz
C1 -2.182 -0.375 -2.349 -0.013 -0.014 -0.003
O2 -1.514 0.104 -1.194 0.046 -0.022 -0.013
C3 -1.364 -0.897 -0.250 -0.094 -0.098 0.112
N4 -0.259 -1.857 -0.375 -4.530 -2.185 5.723
C5 -0.243 -0.824 0.694 -0.098 -0.077 0.087
C6 0.774 0.309 0.763 0.008 -0.013 -0.030
C7 1.436 0.632 -0.574 0.020 0.021 0.005
C8 1.862 -0.116 1.751 0.013 -0.025 -0.018
C9 0.055 1.549 1.298 0.016 -0.015 0.025
H10 -1.612 -1.175 -2.827 -0.006 0.010 -0.005
H11 -2.278 0.462 -3.033 0.004 0.003 0.002
H12 -3.175 -0.752 -2.094 0.009 0.002 0.000
H13 -2.306 -1.346 0.052 0.029 0.025 0.000
H14 0.264 -1.568 -1.040 4.653 2.373 -5.851
H15 -0.435 -1.257 1.670 -0.005 0.026 -0.016
H16 2.008 -0.217 -0.950 -0.006 -0.032 -0.006
H17 0.709 0.929 -1.324 -0.005 0.001 -0.003
H18 2.140 1.453 -0.430 -0.013 -0.009 -0.007
H19 2.347 -1.037 1.421 -0.008 0.021 0.006
H20 2.624 0.659 1.836 -0.001 0.007 0.003
H21 1.442 -0.290 2.742 0.000 -0.002 0.013
H22 -0.440 1.328 2.245 0.002 0.009 -0.004
H23 -0.697 1.891 0.589 -0.007 0.007 -0.011
H24 0.768 2.357 1.472 -0.012 -0.014 -0.007

**C=CC(C=C)OC/C=C\F**

atom x y z Fx Fy Fz
C1 1.752 -0.784 2.407 0.005 -0.023 0.033
C2 0.491 -0.821 1.983 -0.003 -0.006 -0.001
C3 -0.017 -0.130 0.754 0.072 0.095 0.067
C4 -1.096 0.857 1.105 0.649 1.783 1.597
C5 -2.331 0.806 0.609 0.018 0.128 0.102
O6 1.068 0.526 0.115 -0.006 -0.016 0.003
C7 0.779 0.892 -1.227 0.005 0.015 -0.010
C8 0.809 -0.299 -2.135 -0.025 0.009 0.010
C9 -0.236 -0.779 -2.793 0.014 0.029 0.009
F10 -1.452 -0.209 -2.712 0.001 -0.010 -0.002
H11 2.506 -0.241 1.860 0.009 0.007 -0.010
H12 2.044 -1.301 3.311 -0.008 0.014 -0.020
H13 -0.262 -1.363 2.541 -0.001 -0.001 0.005
H14 -0.442 -0.884 0.079 -0.026 0.012 -0.004
H15 -0.776 1.716 1.868 -0.728 -1.967 -1.751
H16 -3.082 1.530 0.889 -0.005 -0.004 -0.006
H17 -2.619 0.036 -0.095 0.022 -0.028 -0.012
H18 1.561 1.595 -1.507 -0.010 -0.003 -0.001
H19 -0.185 1.401 -1.291 0.014 -0.009 0.002
H20 1.743 -0.832 -2.248 0.011 -0.010 0.001
H21 -0.231 -1.639 -3.443 -0.009 -0.014 -0.010

**COc1ccc(CC(=O)CCO)cc1**

atom x y z Fx Fy Fz
C1 -3.239 1.449 -3.044 -0.015 0.001 -0.007
O2 -3.246 0.328 -2.181 0.009 -0.006 0.006
C3 -2.048 -0.063 -1.674 -0.012 -0.015 0.024
C4 -2.084 -1.153 -0.802 0.006 0.024 -0.030
C5 -0.913 -1.619 -0.228 0.000 -0.003 0.012
C6 0.316 -1.017 -0.506 0.032 0.012 -0.005
C7 1.591 -1.487 0.153 0.002 -0.004 -0.032
C8 2.094 -0.420 1.104 0.026 -0.022 -0.033
O9 3.041 0.285 0.814 -0.022 0.005 0.030
C10 1.345 -0.255 2.403 0.005 0.003 0.018
C11 1.774 0.981 3.172 -0.054 0.014 0.100
O12 3.121 0.903 3.593 -2.830 0.019 4.081
C13 0.337 0.065 -1.378 0.001 -0.011 0.023
C14 -0.831 0.547 -1.966 0.008 0.002 -0.011
H15 -2.841 2.331 -2.540 -0.001 0.010 0.004
H16 -2.656 1.251 -3.944 0.007 -0.001 -0.007
H17 -4.275 1.624 -3.314 0.004 -0.005 -0.005
H18 -3.036 -1.617 -0.591 -0.016 -0.004 0.002
H19 -0.954 -2.465 0.446 0.001 0.000 0.001
H20 1.401 -2.407 0.706 -0.003 -0.003 0.002
H21 2.371 -1.671 -0.585 -0.016 0.006 0.018
H22 0.274 -0.229 2.182 0.002 0.000 0.007
H23 1.522 -1.151 3.006 -0.003 0.003 -0.008
H24 1.612 1.869 2.555 0.014 0.003 -0.002
H25 1.173 1.084 4.072 -0.007 -0.007 -0.012
H26 3.604 0.899 2.850 2.877 -0.018 -4.179
H27 1.279 0.550 -1.602 -0.004 -0.006 -0.002
H28 -0.774 1.387 -2.641 -0.006 0.002 0.003

**CC(=O)NC/C=C\CN[N+](=O)[O-]**

atom x y z Fx Fy Fz
C1 -0.468 -3.002 1.199 0.025 0.012 0.001
C2 -0.034 -1.565 1.091 -0.010 0.016 -0.003
O3 -0.832 -0.641 1.188 0.016 -0.017 -0.005
N4 1.285 -1.347 0.887 -0.031 0.026 0.040
C5 1.797 -0.001 0.668 0.151 -0.198 -0.170
C6 1.580 0.450 -0.748 1.986 -1.651 -2.450
C7 0.703 1.366 -1.166 0.178 -0.136 -0.257
C8 -0.249 2.143 -0.302 -0.048 0.007 0.057
N9 -1.613 1.624 -0.347 0.037 0.015 -0.004
N10 -2.236 1.656 -1.570 -0.018 -0.004 -0.001
O11 -3.158 0.874 -1.728 0.010 0.004 -0.001
O12 -1.853 2.490 -2.378 0.002 -0.003 0.003
H13 0.368 -3.699 1.222 -0.017 0.005 -0.006
H14 -1.105 -3.233 0.348 0.004 -0.001 0.000
H15 -1.063 -3.116 2.101 -0.003 -0.004 0.004
H16 1.892 -2.135 0.761 0.017 0.003 -0.017
H17 1.305 0.656 1.379 -0.034 0.038 -0.023
H18 2.861 -0.016 0.902 -0.009 0.012 0.001
H19 2.300 -0.162 -1.643 -2.254 1.895 2.796
H20 0.628 1.560 -2.229 -0.008 0.004 0.032
H21 -0.276 3.185 -0.608 0.012 -0.018 -0.007
H22 0.023 2.102 0.748 -0.002 -0.002 0.010
H23 -1.733 0.708 0.074 -0.003 -0.005 0.001